## Bond dissociation enthalpies of CC(C)C(O)C(C)O, computed (gas phase, 298.15 K, from a machine-learned potential, ±0.02 eV)

| bond | radicals formed | bond dissociation enthalpy (eV) |
| --- | --- | --- |
| C-C | CC(C)[CH]O + C[CH]O | 3.651 |
| C-C | C[CH]C + CC(O)[CH]O | 3.693 |
| C-C | CC(C)C(O)[CH]O + [CH3] | 3.766 |
| C-C | [CH3] + C[CH]C(O)C(C)O | 3.791 |
| C-H | C[C](O)C(O)C(C)C + [H] | 4.036 |
| C-H | CC(C)[C](O)C(C)O + [H] | 4.057 |
| C-H | C[C](C)C(O)C(C)O + [H] | 4.140 |
| C-O | C[CH]C(O)C(C)C + [OH] | 4.183 |
| C-O | CC(C)[CH]C(C)O + [OH] | 4.216 |
| C-H | [CH2]C(O)C(O)C(C)C + [H] | 4.420 |
| C-H | [CH2]C(C)C(O)C(C)O + [H] | 4.420 |
| O-H | CC(C)C([O])C(C)O + [H] | 4.566 |
| O-H | CC(C)C(O)C(C)[O] + [H] | 4.572 |